# Enthalpies of isomers, computed (isolated molecules, 298.15 K)

## C10H8BF3N4O4 (±0.9 kcal/mol)

| isomer | enthalpy above the lowest of these (kcal/mol) |
| --- | --- |
| OB(O)c1nc2nnccc2cc1/C=N/OCOC(F)(F)F | 40.6 |
| O=C(Nc1c[nH]c(OC(F)(F)F)c1)c1cnncc1B(O)O | 0.0 |

## C7H12BNO2 (±0.5 kcal/mol)

| isomer | enthalpy above the lowest of these (kcal/mol) |
| --- | --- |
| N#C[C@@H](CB(O)O)C1CCC1 | 20.8 |
| N#C[C@H]1CC[C@@H](B(O)O)CC1 | 0.0 |

## C9H13NO3 (±0.2 kcal/mol)

| isomer | enthalpy above the lowest of these (kcal/mol) |
| --- | --- |
| C=C[C@@H](O/C=C\C1CCC1)[N+](=O)[O-] | 0.6 |
| C=C[C@@H](O/C=C/C1CCC1)[N+](=O)[O-] | 0.0 |